Enthalpies of isomers (calculated, gas phase, 298.15 K, from a machine-learned potential, ±0.9 kJ/mol)

C6H10O3

isomer	enthalpy above the lowest of these (kJ/mol)
O=C(O)[C@H]1CCC[C@H]1O	0
O=C(O)[C@H]1CCC[C@@H]1O	4

C11H11FO2

isomer	enthalpy above the lowest of these (kJ/mol)
CC(=O)Oc1cccc(/C=C/CF)c1	0
CC(=O)Oc1cccc(/C=C\CF)c1	5

C11H18

isomer	enthalpy above the lowest of these (kJ/mol)
C1CC[C@H]2[C@H](C1)[C@H]1CCC[C@H]21	69
C1CC[C@H]2[C@H](C1)[C@@H]1CCC[C@@H]21	174
C1CC[C@@H]2[C@H](C1)[C@H]1CCC[C@H]21	53
C1CC[C@H]2[C@H](C1)[C@@H]1CCC[C@H]21	0

C12H21F3N2O2S

isomer	enthalpy above the lowest of these (kJ/mol)
CCO[C@H](CN[C@H]1CCCO1)S[C@@]1(C(F)F)C[C@H](F)N1	19
CCO[C@H](CN[C@H]1CCCO1)S[C@]1(C(F)F)C[C@@H](F)N1	0
CCO[C@H](CN[C@H]1CCCO1)S[C@@]1(C(F)F)C[C@@H](F)N1	2
CCO[C@H](CN[C@H]1CCCO1)S[C@]1(C(F)F)C[C@H](F)N1	8